**Reaction thermochemistry, computed (isolated molecules, 298.15 K, ±3 kJ/mol)**

reaction: type, ΔH (kJ/mol)
O=C(NC(F)CO)c1ccccc1 + ClCl ⇌ O=C(NC(F)CO)c1ccccc1Cl + Cl: chlorination of the aromatic ring, -111
O=C(NC(F)CO)c1ccccc1 + ClCl ⇌ O=C(NC(F)CO)c1ccc(Cl)cc1 + Cl: chlorination of the aromatic ring, -118
O=C(NC(F)CO)c1ccccc1 ⇌ C=C(F)NC(=O)c1ccccc1 + O: loss of water, 42
O=C(NC(F)CO)c1ccccc1 + O[N+](=O)[O-] ⇌ O=C(NC(F)CO)c1ccccc1[N+](=O)[O-] + O: nitration of the aromatic ring with nitric acid, -110
O=C(NC(F)CO)c1ccccc1 + O[N+](=O)[O-] ⇌ O=C(NC(F)CO)c1ccc([N+](=O)[O-])cc1 + O: nitration of the aromatic ring with nitric acid, -129
O=C(NC(F)CO)c1ccccc1 + O ⇌ NC(F)CO + O=C(O)c1ccccc1: hydrolysis of the C(=O)-N bond, -3
O=C(NC(F)CO)c1ccccc1 + C ⇌ Cc1ccccc1 + O=CNC(F)CO: exchange of groups with methane, 30
O=C(NC(F)CO)c1ccccc1 + C ⇌ CC(F)NC(=O)c1ccccc1 + CO: exchange of groups with methane, 21